## Conformers, calculated (gas phase, atoms numbered as in the SMILES, hydrogens last, ±0.1 kcal/mol)

### CSC(F)(F)[C@H]1C[C@H](C)[C@H](C)C1

conformer: shape, ΔE (kcal/mol)
1: C1-S2-C3-F4 -55°; S2-C3-C6-C7 -178°, 0.00
2: C1-S2-C3-F4 -59°; S2-C3-C6-C7 173°, 0.17
3: C1-S2-C3-F4 57°; S2-C3-C6-C7 175°, 0.19
4: C1-S2-C3-F4 -59°; S2-C3-C6-C7 -58°, 0.35

### CSC(F)(F)[C@@H]1C[C@H](C)[C@H](C)C1

1: C1-S2-C3-F4 -56°; S2-C3-C6-C7 -59°, 0.00
2: C1-S2-C3-F4 -59°; S2-C3-C6-C7 61°, 0.55
3: C1-S2-C3-F4 63°; S2-C3-C6-C7 -55°, 1.58
4: C1-S2-C3-F4 -57°; S2-C3-C6-C7 59°, 1.66
5: C1-S2-C3-F4 -140°; S2-C3-C6-C7 61°, 2.97

### CSC(F)(F)[C@H]1CC[C@H]2C[C@H](NCC=O)CC[C@@H]21

1: C1-S2-C3-F4 57°; S2-C3-C6-C7 67°; C10-C11-N12-C13 177°; C11-N12-C13-C14 96°; N12-C13-C14-O15 5°, 0.00
2: C1-S2-C3-F4 -63°; S2-C3-C6-C7 -66°; C10-C11-N12-C13 166°; C11-N12-C13-C14 153°; N12-C13-C14-O15 -12°, 0.14
3: C1-S2-C3-F4 -56°; S2-C3-C6-C7 -178°; C10-C11-N12-C13 165°; C11-N12-C13-C14 -78°; N12-C13-C14-O15 150°, 0.25
4: C1-S2-C3-F4 176°; S2-C3-C6-C7 -174°; C10-C11-N12-C13 154°; C11-N12-C13-C14 -76°; N12-C13-C14-O15 -7°, 0.34
5: C1-S2-C3-F4 54°; S2-C3-C6-C7 -64°; C10-C11-N12-C13 164°; C11-N12-C13-C14 90°; N12-C13-C14-O15 -155°, 0.49

### CSC(F)(F)[C@H]1CC[C@@H]2C[C@H](NCC=O)CC[C@H]21

1: C1-S2-C3-F4 -57°; S2-C3-C6-C7 -61°; C10-C11-N12-C13 58°; C11-N12-C13-C14 -94°; N12-C13-C14-O15 -6°; C8 on C9 equatorial; N12 on C11 equatorial; C6 on C18 equatorial, 0.00
2: C1-S2-C3-F4 -59°; S2-C3-C6-C7 58°; C10-C11-N12-C13 176°; C11-N12-C13-C14 96°; N12-C13-C14-O15 6°; C8 on C9 equatorial; N12 on C11 equatorial; C6 on C18 equatorial, 0.02
3: C1-S2-C3-F4 -61°; S2-C3-C6-C7 58°; C10-C11-N12-C13 168°; C11-N12-C13-C14 91°; N12-C13-C14-O15 -154°; C8 on C9 equatorial; N12 on C11 equatorial; C6 on C18 equatorial, 0.18
4: C1-S2-C3-F4 -57°; S2-C3-C6-C7 -61°; C10-C11-N12-C13 66°; C11-N12-C13-C14 75°; N12-C13-C14-O15 -148°; C8 on C9 equatorial; N12 on C11 equatorial; C6 on C18 equatorial, 0.59
5: C1-S2-C3-F4 -55°; S2-C3-C6-C7 167°; C10-C11-N12-C13 177°; C11-N12-C13-C14 95°; N12-C13-C14-O15 6°; C8 on C9 equatorial; N12 on C11 equatorial; C6 on C18 equatorial, 0.74

### CSC(F)(F)c1c(Cl)nc(N(C)c2cnc3ncccc3n2)n1C

1: C1-S2-C3-F4 -75°; S2-C3-C6-C7 -107°; N9-C10-N11-C12 -40°; C10-N11-C13-C14 -170°, 0.00
2: C1-S2-C3-F4 -65°; S2-C3-C6-C7 -104°; N9-C10-N11-C12 -48°; C10-N11-C13-C14 7°, 0.21
3: C1-S2-C3-F4 -61°; S2-C3-C6-C7 97°; N9-C10-N11-C12 -50°; C10-N11-C13-C14 3°, 0.57
4: C1-S2-C3-F4 60°; S2-C3-C6-C7 -97°; N9-C10-N11-C12 -101°; C10-N11-C13-C14 33°, 0.67
5: C1-S2-C3-F4 55°; S2-C3-C6-C7 99°; N9-C10-N11-C12 -97°; C10-N11-C13-C14 33°, 0.97

### CSC(F)(F)c1ccc(Oc2cccc(C(F)(F)F)c2)cc1

1: C1-S2-C3-F4 58°; S2-C3-C6-C7 -80°; C8-C9-O10-C11 39°; C9-O10-C11-C12 -143°; C14-C15-C16-F17 -15°, 0.00
2: C1-S2-C3-F4 58°; S2-C3-C6-C7 -98°; C8-C9-O10-C11 141°; C9-O10-C11-C12 -38°; C14-C15-C16-F17 22°, 0.10
3: C1-S2-C3-F4 56°; S2-C3-C6-C7 -96°; C8-C9-O10-C11 -40°; C9-O10-C11-C12 -41°; C14-C15-C16-F17 -97°, 0.12
4: C1-S2-C3-F4 58°; S2-C3-C6-C7 83°; C8-C9-O10-C11 -72°; C9-O10-C11-C12 -14°; C14-C15-C16-F17 -175°, 0.26
5: C1-S2-C3-F4 58°; S2-C3-C6-C7 -88°; C8-C9-O10-C11 -4°; C9-O10-C11-C12 -87°; C14-C15-C16-F17 26°, 0.33